Electron affinities of radicals (calculated, gas phase, 298.15 K, from a machine-learned potential, ±2 kJ/mol)

radical: anion | electron affinity (kJ/mol)
FC1=Cc2cccc(F)c2[N]1: Fc1cc2cccc(F)c2[n-]1 | 276
Fc1cc2cccc([S])c2[nH]1: Fc1cc2cccc([S-])c2[nH]1 | 245
FC1=Cc2cccc(S)c2[N]1: Fc1cc2cccc(S)c2[n-]1 | 276
FC1=Cc2ccccc2[N]1: Fc1cc2ccccc2[n-]1 | 256
Fc1cccc2c1[N]C(c1ccccc1)=C2: Fc1cccc2cc(-c3ccccc3)[n-]c12 | 274